## Geometry of N#CCOC(=O)OCB(O)O, C4H6BNO5, computed (gas phase, Å, at the energy minimum)

17
C4H6BNO5
N 3.4683 0.2939 2.7319
C 2.6826 1.0125 2.2838
C 1.7059 1.9465 1.7096
O 1.1430 1.4360 0.5077
C 0.1958 0.4991 0.7101
O -0.1976 0.1335 1.7813
O -0.2091 0.0779 -0.4787
C -1.2414 -0.9381 -0.4490
B -1.5295 -1.3616 -1.9452
O -2.4959 -2.2879 -2.1564
O -0.8421 -0.8308 -2.9867
H 2.2094 2.8662 1.4301
H 0.9303 2.1489 2.4441
H -2.1255 -0.5352 0.0442
H -0.8975 -1.7784 0.1537
H -2.6058 -2.4937 -3.0869
H -0.1909 -0.1890 -2.6936

Rotational constants (GHz): 3.057, 0.430, 0.417